**Electron affinities of radicals (computed, gas phase, 298.15 K, ±0.5 kcal/mol)**

radical: anion, electron affinity (kcal/mol)
C=CCOC(=O)[CH]C(=C)C: C=CCOC(=O)[CH-]C(=C)C, 42.3